Calculated conformers of O=C(Cc1cccc(Cn2cnc3c2CCC3)c1)c1ncn[nH]1 (gas phase, atoms numbered as in the SMILES, hydrogens last, ±0.1 kcal/mol)

conformer  shape                                                                                                                            energy above the lowest (kcal/mol)
1          O1-C2-C3-C4 102°; C2-C3-C4-C5 141°; C7-C8-C9-N10 -155°; C8-C9-N10-C11 64°; O1-C2-C19-N20 155°; hydrogen bond N23-H···N12 2.04 Å  0.00
2          O1-C2-C3-C4 93°; C2-C3-C4-C5 -78°; C7-C8-C9-N10 69°; C8-C9-N10-C11 -117°; O1-C2-C19-N20 172°                                     2.03
3          O1-C2-C3-C4 93°; C2-C3-C4-C5 103°; C7-C8-C9-N10 -157°; C8-C9-N10-C11 -114°; O1-C2-C19-N20 177°                                   2.62
4          O1-C2-C3-C4 94°; C2-C3-C4-C5 100°; C7-C8-C9-N10 -29°; C8-C9-N10-C11 105°; O1-C2-C19-N20 176°                                     3.04
5          O1-C2-C3-C4 94°; C2-C3-C4-C5 103°; C7-C8-C9-N10 -34°; C8-C9-N10-C11 107°; O1-C2-C19-N20 176°                                     3.04